# Computed reaction thermochemistry (gas phase, 298.15 K, ±3 kJ/mol)

reaction                                                                                  ΔH (kJ/mol)
COc1nccnn1 + chlorine (ClCl) = COc1nncc(Cl)n1 + hydrogen chloride (Cl)                    -127
N#CC1CCN(O)CC1 + water (O) = NC(=O)C1CCN(O)CC1                                            -71
CP(C)CP(C)(C)=O + chlorine (ClCl) = CP(CCl)CP(C)(C)=O + hydrogen chloride (Cl)            -117
N#CCOCCl + water (O) = N#CCOCO + hydrogen chloride (Cl)                                   1
NCCO[SiH2]N + chlorine (ClCl) = NCC(Cl)O[SiH2]N + hydrogen chloride (Cl)                  -139
3-cyanopyridine (N#Cc1cccnc1) + chlorine (ClCl) = N#Cc1cccnc1Cl + hydrogen chloride (Cl)  -120
OCCC#CCCO + methane (C) = CC#CCCO + ethanol (CCO)                                         11